A relaxed molecule: calculated positions (Å); atoms in no particular order

| atom | x (Å) | y (Å) | z (Å) |
| --- | --- | --- | --- |
| C1 | 0.179 | -0.421 | -1.565 |
| H2 | 0.423 | 1.959 | -0.374 |
| H3 | -1.097 | -1.863 | 0.296 |
| N4 | -1.258 | -0.867 | 0.370 |
| H5 | 2.935 | -0.869 | 1.898 |
| C6 | 1.085 | -0.443 | 0.661 |
| N7 | 0.359 | -0.665 | -2.680 |
| C8 | -0.399 | 1.363 | 0.018 |
| C9 | -0.108 | -0.132 | -0.134 |
| F10 | -1.543 | 1.663 | -0.691 |
| H11 | -0.574 | 1.573 | 1.070 |
| H12 | -2.070 | -0.636 | -0.188 |
| C13 | 2.068 | -0.663 | 1.319 |

Bonds of each atom but hydrogen, with their lengths:
C1: N7 1.155, C9 1.488
N4: H3 1.012, C9 1.455, H12 1.012
C6: C9 1.467, C13 1.203
N7: C1 1.155
C8: H2 1.088, C9 1.531, F10 1.379, H11 1.087
C9: C1 1.488, N4 1.455, C6 1.467, C8 1.531
F10: C8 1.379
C13: H5 1.063, C6 1.203

Triple bonds: C1#N7, C6#C13

SMILES: C#C[C@](N)(C#N)CF

Atoms in the order of the SMILES: C13, C6, C9, N4, C1, N7, C8, F10